## Reaction energies (calculated, gas phase, 298.15 K, ±3 kJ/mol)

reaction: ΔH (kJ/mol)
- COC(C[Si](C)(C)C)=NCC(=O)O + [H][H] ⇌ COC(C[Si](C)(C)C)NCC(=O)O: -42.8
- COC(C[Si](C)(C)C)=NCNC(C)=O + ClCl ⇌ CC(=O)NCN=C(C[Si](C)(C)C)OCCl + Cl: -118.8